Computed effects of one substituent (gas phase, 298.15 K, ±2 kJ/mol)

**Bond dissociation enthalpy**

substituent: molecule | product | bond dissociation enthalpy (kJ/mol)
- benzyl: NC(=O)c1csc(Cc2ccccc2)n1 | NC(=O)c1[c]sc(Cc2ccccc2)n1 + [H] | 503
- tert-butyl: CC(C)(C)c1nc(C(N)=O)cs1 | CC(C)(C)c1nc(C(N)=O)[c]s1 + [H] | 503
- isopropyl: CC(C)c1nc(C(N)=O)cs1 | CC(C)c1nc(C(N)=O)[c]s1 + [H] | 504
- vinyl: C=Cc1nc(C(N)=O)cs1 | C=Cc1nc(C(N)=O)[c]s1 + [H] | 504
- methyl: Cc1nc(C(N)=O)cs1 | Cc1nc(C(N)=O)[c]s1 + [H] | 504
- acetamido: CC(=O)Nc1nc(C(N)=O)cs1 | CC(=O)Nc1nc(C(N)=O)[c]s1 + [H] | 504
- acetyl: CC(=O)c1nc(C(N)=O)cs1 | CC(=O)c1nc(C(N)=O)[c]s1 + [H] | 504
- ethynyl: C#Cc1nc(C(N)=O)cs1 | C#Cc1nc(C(N)=O)[c]s1 + [H] | 504
- ethyl: CCc1nc(C(N)=O)cs1 | CCc1nc(C(N)=O)[c]s1 + [H] | 504
- formyl: NC(=O)c1csc(C=O)n1 | NC(=O)c1[c]sc(C=O)n1 + [H] | 504
- acetoxy: CC(=O)Oc1nc(C(N)=O)cs1 | CC(=O)Oc1nc(C(N)=O)[c]s1 + [H] | 504
- dimethylamino: CN(C)c1nc(C(N)=O)cs1 | CN(C)c1nc(C(N)=O)[c]s1 + [H] | 504
- methoxycarbonyl: COC(=O)c1nc(C(N)=O)cs1 | COC(=O)c1nc(C(N)=O)[c]s1 + [H] | 504
- methoxy: COc1nc(C(N)=O)cs1 | COc1nc(C(N)=O)[c]s1 + [H] | 505
- methylsulfonyl: CS(=O)(=O)c1nc(C(N)=O)cs1 | CS(=O)(=O)c1nc(C(N)=O)[c]s1 + [H] | 505
- amino: NC(=O)c1csc(N)n1 | NC(=O)c1[c]sc(N)n1 + [H] | 505
- hydroxymethyl: NC(=O)c1csc(CO)n1 | NC(=O)c1[c]sc(CO)n1 + [H] | 505
- hydroxy: NC(=O)c1csc(O)n1 | NC(=O)c1[c]sc(O)n1 + [H] | 506
- fluoro: NC(=O)c1csc(F)n1 | NC(=O)c1[c]sc(F)n1 + [H] | 506
- trifluoromethyl: NC(=O)c1csc(C(F)(F)F)n1 | NC(=O)c1[c]sc(C(F)(F)F)n1 + [H] | 506

**Deprotonation enthalpy**

substituent: molecule | product | deprotonation enthalpy (kJ/mol)
- nitro: O=[N+]([O-])CNCF | O=[N+]([O-])[CH-]NCF | 1473
- formyl: O=CCNCF | O=C[CH-]NCF | 1502
- acetyl: CC(=O)CNCF | CC(=O)[CH-]NCF | 1513
- methylsulfonyl: CS(=O)(=O)CNCF | CS(=O)(=O)[CH-]NCF | 1520
- carboxy: O=C(O)CNCF | O=C(O)[CH-]NCF | 1525
- cyano: N#CCNCF | N#C[CH-]NCF | 1533
- methoxycarbonyl: COC(=O)CNCF | COC(=O)[CH-]NCF | 1536
- carbamoyl: NC(=O)CNCF | NC(=O)[CH-]NCF | 1547

**Proton affinity**

substituent: molecule | product | proton affinity (kJ/mol)
- trifluoromethyl: CC(C)(C)CC(N)CC(F)(F)F | CC(C)(C)CC([NH3+])CC(F)(F)F | 917
- fluoro: CC(C)(C)CC(N)CF | CC(C)(C)CC([NH3+])CF | 923
- chloro: CC(C)(C)CC(N)CCl | CC(C)(C)CC([NH3+])CCl | 928
- bromo: CC(C)(C)CC(N)CBr | CC(C)(C)CC([NH3+])CBr | 931
- ethynyl: C#CCC(N)CC(C)(C)C | C#CCC([NH3+])CC(C)(C)C | 944
- mercapto: CC(C)(C)CC(N)CS | CC(C)(C)CC([NH3+])CS | 947
- methyl: CCC(N)CC(C)(C)C | CCC([NH3+])CC(C)(C)C | 948
- methylsulfonyl: CC(C)(C)CC(N)CS(C)(=O)=O | CC(C)(C)CC([NH3+])CS(C)(=O)=O | 951
- vinyl: C=CCC(N)CC(C)(C)C | C=CCC([NH3+])CC(C)(C)C | 951
- ethyl: CCCC(N)CC(C)(C)C | CCCC([NH3+])CC(C)(C)C | 951
- formyl: CC(C)(C)CC(N)CC=O | CC(C)(C)CC([NH3+])CC=O | 955
- carboxy: CC(C)(C)CC(N)CC(=O)O | CC(C)(C)CC([NH3+])CC(=O)O | 956
- tert-butyl: CC(C)(C)CC(N)CC(C)(C)C | CC(C)(C)CC([NH3+])CC(C)(C)C | 959
- methoxy: COCC(N)CC(C)(C)C | COCC([NH3+])CC(C)(C)C | 961
- acetyl: CC(=O)CC(N)CC(C)(C)C | CC(=O)CC([NH3+])CC(C)(C)C | 969
- methoxycarbonyl: COC(=O)CC(N)CC(C)(C)C | COC(=O)CC([NH3+])CC(C)(C)C | 970
- benzyl: CC(C)(C)CC(N)CCc1ccccc1 | CC(C)(C)CC([NH3+])CCc1ccccc1 | 976
- hydroxymethyl: CC(C)(C)CC(N)CCO | CC(C)(C)CC([NH3+])CCO | 976
- dimethylamino: CN(C)CC(N)CC(C)(C)C | CN(C)CC([NH3+])CC(C)(C)C | 981
- aminomethyl: CC(C)(C)CC(N)CCN | CC(C)(C)CC([NH3+])CCN | 1002